Computed geometry and vibrations (gas phase, Å, at the energy minimum)

**C=CCc1nccc(C(=O)O)n1, C8H8N2O2**

20
C=CCc1nccc(C(=O)O)n1
C 1.06 -2.40 2.09
C 0.92 -1.08 2.14
C -0.38 -0.37 1.86
C -0.25 0.47 0.63
N 0.24 1.71 0.77
C 0.39 2.43 -0.34
C 0.06 1.95 -1.60
C -0.44 0.66 -1.63
C -0.84 0.02 -2.93
O -0.75 0.57 -3.99
O -1.31 -1.23 -2.79
N -0.60 -0.08 -0.54
H 0.22 -3.05 1.85
H 2.01 -2.87 2.28
H 1.77 -0.45 2.37
H -1.17 -1.10 1.71
H -0.63 0.28 2.69
H 0.79 3.43 -0.21
H 0.17 2.53 -2.50
H -1.27 -1.43 -1.84

Harmonic vibrations (cm^-1): 18, 57, 84, 138, 157, 181, 271, 339, 385, 403, 436, 523, 552, 571, 661, 688, 736, 760, 800, 833, 889, 903, 943, 956, 960, 1015, 1017, 1022, 1080, 1128, 1173, 1200, 1242, 1292, 1302, 1320, 1340, 1417, 1431, 1458, 1476, 1485, 1612, 1632, 1692, 1842, 3068, 3129, 3147, 3165, 3187, 3238, 3241, 3619
Zero-point energy: 96.1 kcal/mol
Entropy at 298.15 K (vibrations below 60 cm^-1 counted as 60): 429.9 J/(mol K)
Rotational constants (GHz): 1.565, 0.629, 0.478

**CCO[C@H]1S[C@]1(Cl)N/C=N/O, C5H9ClN2O2S**

20
CCO[C@H]1S[C@]1(Cl)N/C=N/O
C 3.48 0.65 -0.98
C 2.04 0.89 -1.36
O 1.23 0.04 -0.55
C -0.09 0.22 -0.77
S -0.89 -0.59 -2.23
C -1.02 -0.90 -0.47
Cl -0.27 -2.39 0.14
N -2.25 -0.57 0.13
C -2.25 -0.37 1.51
N -3.27 -0.68 2.20
O -3.09 -0.27 3.53
H 4.13 1.28 -1.59
H 3.75 -0.39 -1.15
H 3.64 0.89 0.07
H 1.86 0.65 -2.41
H 1.75 1.93 -1.19
H -0.48 1.22 -0.59
H -3.03 -1.12 -0.19
H -1.37 0.10 1.94
H -3.89 -0.60 3.95

Harmonic vibrations (cm^-1): 36, 60, 78, 89, 110, 135, 200, 244, 259, 273, 292, 312, 325, 362, 417, 493, 527, 598, 615, 644, 708, 811, 826, 912, 952, 991, 1028, 1074, 1085, 1158, 1187, 1221, 1239, 1281, 1290, 1310, 1386, 1405, 1417, 1455, 1483, 1494, 1510, 1528, 1723, 3011, 3055, 3056, 3118, 3136, 3144, 3155, 3570, 3853
Zero-point energy: 93.8 kcal/mol
Entropy at 298.15 K (vibrations below 60 cm^-1 counted as 60): 475.0 J/(mol K)
Rotational constants (GHz): 1.241, 0.427, 0.395